Distorted molecules: computed positions (Å) and forces (kcal/mol/Å, ±0.2); atoms in the order of the SMILES, hydrogens last

# CC(=O)/C=C\[Si](C)(C)C

Energy above the relaxed shape: 31.6 kcal/mol

atom  x (Å)   y (Å)   z (Å)   Fx (kcal/mol/Å)  Fy (kcal/mol/Å)  Fz (kcal/mol/Å)
C1    -2.570  0.251   2.666   17.8             -111.5           -55.3
C2    -1.547  0.038   1.453   -99.5            49.9             73.3
O3    -1.897  0.331   0.351   -3.3             -0.3             -51.4
C4    -0.281  -0.283  1.877   166.2            -66.9            21.1
C5    0.811   -0.387  1.001   -24.0            1.8              -1.8
Si6   0.804   -0.012  -0.925  2.6              -28.3            32.0
C7    -0.267  -1.248  -1.836  -17.7            27.8             0.5
C8    0.418   1.745   -1.272  -1.6             53.1             15.5
C9    2.582   -0.370  -1.416  6.4              43.6             18.8
H10   -3.501  0.514   2.287   -33.3            24.8             -15.4
H11   -2.762  -0.815  3.051   12.5             34.7             1.0
H12   -2.165  0.865   3.373   20.2             34.6             44.6
H13   0.003   -0.674  2.935   -30.1            23.8             -38.5
H14   1.802   -0.788  1.358   -28.0            12.9             1.8
H15   0.007   -2.256  -1.638  4.1              -19.1            8.6
H16   -0.122  -1.098  -2.897  1.4              2.3              -9.9
H17   -1.338  -1.079  -1.630  11.9             -4.9             -0.1
H18   1.079   2.474   -0.621  -21.6            -33.3            -35.6
H19   0.580   1.902   -2.369  0.2              5.9              20.9
H20   -0.631  2.070   -1.016  22.8             -15.0            -9.3
H21   2.900   -1.358  -1.225  0.8              -31.5            1.8
H22   2.686   -0.169  -2.492  10.0             4.6              10.2
H23   3.269   0.244   -0.729  -18.0            -9.2             -32.9

# CP(C)c1ccc(Cl)s1

Energy above the relaxed shape: 55.9 kcal/mol

atom  x (Å)   y (Å)   z (Å)   Fx (kcal/mol/Å)  Fy (kcal/mol/Å)  Fz (kcal/mol/Å)
C1    1.775   -0.505  1.613   -38.2            147.3            0.9
P2    -0.073  -0.176  1.585   9.1              38.7             -27.0
C3    0.036   1.765   1.695   -81.6            -68.5            -152.1
C4    -0.409  -0.252  -0.213  -58.3            -70.4            -26.9
C5    -1.567  -1.103  -0.838  132.9            101.1            47.1
C6    -1.504  -0.997  -2.186  -26.3            -12.6            -69.0
C7    -0.431  -0.262  -2.678  -3.4             -5.0             -28.9
Cl8   -0.102  0.044   -4.394  -5.4             -5.4             29.3
S9    0.633   0.334   -1.482  -33.1            -6.3             11.7
H10   1.877   -1.435  1.479   16.6             -168.1           -38.6
H11   2.338   0.056   0.834   -5.6             -3.8             23.1
H12   2.083   -0.427  2.629   13.8             23.5             16.9
H13   -0.903  2.260   1.497   -15.2            -7.9             7.1
H14   0.281   1.839   2.592   61.4             37.8             176.5
H15   0.631   2.148   0.929   39.9             9.8              -16.7
H16   -2.132  -1.731  -0.271  -39.0            -28.2            33.9
H17   -2.305  -1.481  -2.829  32.5             18.0             12.8

# O=C(CBr)OC(=O)Cc1ccncc1

Energy above the relaxed shape: 13.0 kcal/mol

atom  x (Å)   y (Å)   z (Å)   Fx (kcal/mol/Å)  Fy (kcal/mol/Å)  Fz (kcal/mol/Å)
O1    0.512   -0.409  2.377   1.2              1.7              -2.6
C2    0.327   0.695   1.952   -12.8            1.0              9.6
C3    -0.805  1.593   2.358   -0.2             -0.9             1.0
Br4   -2.085  1.686   0.907   0.4              -0.3             0.1
O5    1.141   1.329   1.070   -15.1            -10.7            3.0
C6    2.041   0.575   0.397   167.1            111.0            -19.9
O7    3.183   1.183   0.216   -116.2           -67.5            16.2
C8    1.769   -0.716  -0.190  -19.3            -30.3            -5.5
C9    0.411   -0.734  -0.839  -5.6             -6.6             -3.0
C10   0.114   0.118   -1.900  0.6              0.7              0.0
C11   -1.154  0.077   -2.463  -0.7             -1.4             1.1
N12   -2.125  -0.744  -2.049  0.7              1.0              -0.9
C13   -1.830  -1.559  -1.036  -0.5             -0.2             0.6
C14   -0.592  -1.591  -0.403  -0.1             0.5              -0.5
H15   -0.459  2.603   2.544   0.3              0.7              0.0
H16   -1.312  1.171   3.217   0.1              0.3              -0.1
H17   1.810   -1.443  0.618   -1.4             -4.6             -1.4
H18   2.551   -0.954  -0.909  1.0              5.3              2.7
H19   0.852   0.811   -2.282  0.4              -0.1             0.1
H20   -1.405  0.733   -3.285  -0.1             0.4              -0.4
H21   -2.625  -2.216  -0.708  0.2              0.0              0.0
H22   -0.421  -2.264  0.426   0.1              -0.2             0.0